**Computed vibrations (isolated molecules, harmonic)**

**CN(c1nnn[nH]1)[C@](O)(Cl)NN, C3H8ClN7O**

Harmonic vibrations (cm^-1): 51, 76, 127, 158, 184, 206, 247, 271, 325, 358, 372, 378, 431, 445, 454, 509, 606, 638, 677, 712, 753, 766, 814, 974, 1004, 1027, 1046, 1067, 1103, 1117, 1158, 1176, 1211, 1236, 1261, 1301, 1344, 1400, 1453, 1468, 1489, 1505, 1514, 1522, 1631, 1690, 3032, 3108, 3190, 3458, 3466, 3510, 3581, 3684
Zero-point energy: 94.8 kcal/mol
Entropy at 298.15 K (vibrations below 60 cm^-1 counted as 60): 439.2 J/(mol K)
Rotational constants (GHz): 1.705, 0.551, 0.522

**C[S@](=O)C1C=CC=CC=C1, C8H10OS**

Harmonic vibrations (cm^-1): 58, 91, 132, 208, 233, 262, 281, 345, 352, 416, 438, 454, 610, 628, 698, 735, 769, 809, 866, 904, 917, 942, 954, 965, 980, 989, 992, 1001, 1103, 1112, 1215, 1234, 1243, 1260, 1325, 1354, 1400, 1440, 1457, 1473, 1482, 1601, 1665, 1674, 3040, 3073, 3147, 3153, 3158, 3160, 3168, 3177, 3184, 3193
Zero-point energy: 100.8 kcal/mol
Entropy at 298.15 K (vibrations below 60 cm^-1 counted as 60): 406.2 J/(mol K)
Rotational constants (GHz): 1.887, 1.017, 0.846